Conformers, calculated (isolated molecules, atoms numbered as in the SMILES, hydrogens last, machine-learned potential, ±0.4 kJ/mol)

c1ccc2c(c1)CCC[C@H]2S[C@H]1CCS[C@@H]2CCO[C@@H]2N1:

conformer	shape	ΔE (kJ/mol)
1	C9-C10-S11-C12 79°; C10-S11-C12-C13 161°	0.0
2	C9-C10-S11-C12 85°; C10-S11-C12-C13 164°	15.3
3	C9-C10-S11-C12 -64°; C10-S11-C12-C13 175°	25.5
4	C9-C10-S11-C12 -177°; C10-S11-C12-C13 70°	25.8
5	C9-C10-S11-C12 -93°; C10-S11-C12-C13 -77°	28.0

c1ccc2c(c1)CCCCC2:

conformer	shape	ΔE (kJ/mol)
1	differs in other angles	0.0
2	differs in other angles	11.7
3	differs in other angles	14.8

c1ccc2c(c1)CCCC[C@H]2CNc1ccc2nccnc2c1:

conformer	shape	ΔE (kJ/mol)
1	C10-C11-C12-N13 -173°; C11-C12-N13-C14 -174°; C12-N13-C14-C15 168°	0.0
2	C10-C11-C12-N13 -172°; C11-C12-N13-C14 -176°; C12-N13-C14-C15 167°	0.5
3	C10-C11-C12-N13 -68°; C11-C12-N13-C14 -67°; C12-N13-C14-C15 167°	4.4
4	C10-C11-C12-N13 -169°; C11-C12-N13-C14 62°; C12-N13-C14-C15 32°	4.7
5	C10-C11-C12-N13 -172°; C11-C12-N13-C14 -173°; C12-N13-C14-C15 -18°	6.5